Geometry, computed (isolated molecules, Å, at the energy minimum):

NC(=O)c1ncn([C@@H](C(N)=O)[C@@H](O)B(O)OB(O)O)n1, C6H11B2N5O7

Rotational constants (GHz): 0.552, 0.293, 0.229

31
C6H11B2N5O7
O -1.721 0.057 -3.207
H 1.671 -2.671 4.098
H 1.155 1.689 1.586
N 1.543 -0.435 -1.772
O -0.685 1.978 0.442
H -0.074 0.117 -5.105
O -2.413 0.602 1.432
H 0.170 -1.830 3.989
H -0.374 0.101 3.184
B -1.222 2.143 -0.825
O -2.488 1.716 -1.073
C -0.524 -0.177 -3.152
O 1.209 0.976 2.228
H -2.947 0.927 0.693
N 0.294 -0.180 -4.220
C 1.747 -0.718 -0.498
C 0.229 -1.115 1.522
O 2.340 -2.276 1.745
H 0.428 2.894 -1.509
N 0.968 -2.229 3.535
H 2.690 -0.789 0.010
H 1.283 -0.284 -4.081
H -0.705 -1.678 1.538
C 0.189 -0.486 -1.879
C -0.018 0.269 2.164
N -0.446 -0.790 -0.761
C 1.302 -1.917 2.259
O -0.463 2.703 -1.804
H -2.567 1.349 -1.966
B -1.138 1.006 1.307
N 0.571 -0.951 0.118

NC(=O)c1ncn([C@@H](C(N)=O)[C@H](O)B(O)OB(O)O)n1, C6H11B2N5O7

Rotational constants (GHz): 0.425, 0.329, 0.270

31
C6H11B2N5O7
H -1.130 -3.000 0.836
O -2.460 -1.607 1.549
O -1.048 -2.131 -2.812
H -2.962 0.645 -1.749
C 0.705 2.926 -0.338
N -1.233 0.001 -0.694
H -0.522 4.199 -1.339
N -1.456 2.098 -1.271
H 3.678 0.154 0.014
O 1.286 -1.512 1.217
O 2.088 0.601 1.933
C -0.293 1.857 -0.614
N 0.348 4.115 -0.843
B 0.002 -1.260 1.640
C -2.018 0.904 -1.305
O -0.305 -0.482 2.702
O 1.747 2.737 0.280
O 3.076 -0.589 0.069
C -1.239 -1.911 0.882
C -0.586 -2.113 -1.686
B 2.170 -0.456 1.073
H 0.464 0.035 2.979
H 0.953 4.903 -0.709
H 1.170 -2.989 -2.096
H -2.247 -1.031 2.289
H 1.042 -2.416 -0.466
N 0.597 -2.655 -1.341
H 2.147 1.454 1.465
H -2.447 -1.633 -0.841
N -0.113 0.599 -0.250
C -1.410 -1.443 -0.572

Nc1ccc(-c2ncccc2F)cc1, C11H9FN2

Rotational constants (GHz): 1.895, 0.395, 0.333

23
C11H9FN2
H -1.238 1.688 -3.951
C -0.735 0.865 -2.052
C 0.793 -0.442 2.436
C -0.440 1.334 -3.315
H 1.182 1.691 -4.688
C 0.261 0.401 -1.187
H -2.317 -1.725 2.066
H -0.024 -1.156 4.780
F -2.019 0.893 -1.657
H 1.572 -0.324 3.178
H -1.982 -0.872 -0.199
C -1.198 -0.738 0.530
C 0.890 1.340 -3.710
H -1.539 -1.693 4.352
N -0.579 -1.598 4.067
C -0.006 -0.104 0.173
C -0.403 -1.073 2.789
H 1.920 0.501 0.879
C -1.392 -1.223 1.815
N 1.541 0.436 -1.587
H 2.889 0.886 -3.063
C 0.988 0.026 1.148
C 1.839 0.888 -2.803

C[C@@H](CCN(C)C)Cc1ccccc1, C13H21N

Rotational constants (GHz): 0.851, 0.565, 0.404

35
C13H21N
C 2.389 -0.579 -1.348
H -2.203 0.417 1.773
C -0.960 1.520 0.410
H -1.782 2.922 1.841
C -0.903 -2.553 -1.422
H 0.941 -0.679 0.693
H 2.512 1.875 -2.143
H -0.920 3.688 0.507
C -1.388 -1.984 1.247
N 1.605 0.530 -0.838
H -1.438 -0.513 -1.795
H 3.249 1.843 -0.527
C -0.969 -3.258 0.874
C -1.318 -1.283 -1.044
H -0.737 1.509 -0.660
H 0.152 1.056 2.200
H -0.836 -4.023 1.627
C 1.337 0.329 0.579
C 0.361 1.345 1.165
H 0.855 2.318 1.224
H 3.367 -0.663 -0.849
H -2.531 3.013 0.247
H -1.575 -1.764 2.290
H 1.843 -1.509 -1.197
H 1.676 2.625 -0.787
H -0.717 -2.769 -2.465
H -0.394 -4.533 -0.756
C -0.721 -3.545 -0.463
H 2.277 0.373 1.158
C -1.585 2.864 0.768
C -1.978 0.409 0.703
H -2.908 0.661 0.187
H 2.561 -0.447 -2.416
C 2.297 1.781 -1.080
C -1.560 -0.978 0.297